# Bond dissociation enthalpy by substituent (computed, isolated molecules, 298.15 K, machine-learned potential, ±0.02 eV)

substituent: molecule, product, bond dissociation enthalpy (eV)
- methyl: Cc1ccc(N=[N+]=[N-])cc1, Cc1c[c]c(N=[N+]=[N-])cc1 + [H], 4.926
- methylthio: CSc1ccc(N=[N+]=[N-])cc1, CSc1c[c]c(N=[N+]=[N-])cc1 + [H], 4.930
- cyclopropyl: [N-]=[N+]=Nc1ccc(C2CC2)cc1, [N-]=[N+]=Nc1[c]cc(C2CC2)cc1 + [H], 4.927
- chloro: [N-]=[N+]=Nc1ccc(Cl)cc1, [N-]=[N+]=Nc1[c]cc(Cl)cc1 + [H], 4.942
- bromo: [N-]=[N+]=Nc1ccc(Br)cc1, [N-]=[N+]=Nc1[c]cc(Br)cc1 + [H], 4.937
- formyl: [N-]=[N+]=Nc1ccc(C=O)cc1, [N-]=[N+]=Nc1[c]cc(C=O)cc1 + [H], 4.931
- H: [N-]=[N+]=Nc1ccccc1 (phenyl azide), [N-]=[N+]=Nc1[c]cccc1 + [H], 4.931
- acetamido: CC(=O)Nc1ccc(N=[N+]=[N-])cc1, CC(=O)Nc1c[c]c(N=[N+]=[N-])cc1 + [H], 4.990